A relaxed molecule, calculated positions (Å). Atoms in the order of the SMILES, hydrogens last

atom x y z
C1 1.40 -1.71 -0.29
P2 -0.38 -1.34 -0.46
C3 -1.06 -2.26 0.96
C4 -0.47 0.40 0.16
Br5 0.32 0.69 1.95
C6 0.14 1.37 -0.82
C7 -0.16 2.82 -0.51
F8 -1.51 3.02 -0.54
F9 0.38 3.60 -1.48
H10 1.98 -1.14 -1.01
H11 1.76 -1.50 0.72
H12 1.55 -2.77 -0.51
H13 -2.10 -2.00 1.11
H14 -1.00 -3.33 0.74
H15 -0.50 -2.06 1.88
H16 -1.53 0.63 0.31
H17 1.23 1.25 -0.86
H18 -0.25 1.17 -1.82
H19 0.21 3.16 0.45

Bonds of each atom but hydrogen, with their lengths:
C1: P2 1.83, H10 1.09, H11 1.09, H12 1.09
P2: C1 1.83, C3 1.82, C4 1.85
C3: P2 1.82, H13 1.08, H14 1.09, H15 1.10
C4: P2 1.85, Br5 1.98, C6 1.51, H16 1.09
Br5: C4 1.98
C6: C4 1.51, C7 1.51, H17 1.10, H18 1.09
C7: C6 1.51, F8 1.37, F9 1.36, H19 1.08
F8: C7 1.37
F9: C7 1.36

C4 [C@@H]: H16, Br5, C6 clockwise seen from P2

SMILES: CP(C)[C@@H](Br)CC(F)F